# Isomers (calculated, gas phase, 298.15 K)

## C9H12F3NO3 (±0.3 kcal/mol)

isomer	ΔH relative to the lowest isomer listed (kcal/mol)
O=C(O)/C(=N\O)[C@@H]1CCCC[C@@H]1C(F)(F)F	5.5
O=C(O)/C(=N/O)[C@@H]1CCCC[C@@H]1C(F)(F)F	5.2
O=C(O)/C(=N\O)[C@@H]1CCCC[C@H]1C(F)(F)F	3.2
O=C(O)/C(=N/O)[C@@H]1CCCC[C@H]1C(F)(F)F	0.0

## C5H7NO4 (±0.2 kcal/mol)

isomer	ΔH relative to the lowest isomer listed (kcal/mol)
NC(=O)[C@@H]1C[C@@H](O)C(=O)O1	0.1
NC(=O)[C@@H]1C[C@H](O)C(=O)O1	0.0

## C10H12O2 (±0.2 kcal/mol)

isomer	ΔH relative to the lowest isomer listed (kcal/mol)
CC(=O)[C@@H]1CC[C@@H]1c1ccco1	0.7
CC(=O)[C@@H]1CC[C@H]1c1ccco1	0.0

## C15H14O2S (±0.3 kcal/mol)

isomer	ΔH relative to the lowest isomer listed (kcal/mol)
C=CO[C@@H](/C=C/Oc1ccccc1)c1cccs1	0.3
C=CO[C@@H](/C=C\Oc1ccccc1)c1cccs1	0.0

## C7H10F4 (±0.2 kcal/mol)

isomer	ΔH relative to the lowest isomer listed (kcal/mol)
F[C@@H]1CCCC[C@H]1C(F)(F)F	0.1
F[C@@H]1CCCC[C@@H]1C(F)(F)F	0.0

## C8H7F2NOS (±0.6 kcal/mol)

isomer	ΔH relative to the lowest isomer listed (kcal/mol)
O=C(Cc1cccs1)/N=C/C(F)F	9.9
O=C(CC(F)F)/N=C/c1cccs1	0.0